Conformers, calculated (gas phase, atoms numbered as in the SMILES, hydrogens last, from a machine-learned potential, ±0.004 eV):

**ONCOc1cccs1**

{"conformer": "1", "shape": "H10-O1-N2-C3 126°; O1-N2-C3-O4 57°; N2-C3-O4-C5 61°; C3-O4-C5-C6 -93°", "relative_energy_ev": 0.000}
{"conformer": "2", "shape": "H10-O1-N2-C3 125°; O1-N2-C3-O4 61°; N2-C3-O4-C5 70°; C3-O4-C5-C6 10°", "relative_energy_ev": 0.025}
{"conformer": "3", "shape": "H10-O1-N2-C3 -52°; O1-N2-C3-O4 61°; N2-C3-O4-C5 -174°; C3-O4-C5-C6 -4°", "relative_energy_ev": 0.047}
{"conformer": "4", "shape": "H10-O1-N2-C3 -51°; O1-N2-C3-O4 59°; N2-C3-O4-C5 74°; C3-O4-C5-C6 8°", "relative_energy_ev": 0.051}
{"conformer": "5", "shape": "H10-O1-N2-C3 125°; O1-N2-C3-O4 65°; N2-C3-O4-C5 -179°; C3-O4-C5-C6 180°", "relative_energy_ev": 0.066}

**C/C(=C/[C@@H]1CO1)c1ccc(Cl)cc1**

{"conformer": "1", "shape": "C2-C3-C4-C5 -171°; C1-C2-C7-C8 -50°", "relative_energy_ev": 0.000}
{"conformer": "2", "shape": "C2-C3-C4-C5 -51°; C1-C2-C7-C8 132°", "relative_energy_ev": 0.068}
{"conformer": "3", "shape": "C2-C3-C4-C5 97°; C1-C2-C7-C8 49°", "relative_energy_ev": 0.130}

**C=C(/C=C/C(F)(F)F)c1ccc([N+](=O)[O-])cc1**

{"conformer": "1", "shape": "C1-C2-C3-C4 179°; C3-C4-C5-F6 0°; C1-C2-C9-C10 91°; C11-C12-N13-O14 0°", "relative_energy_ev": 0.000}
{"conformer": "2", "shape": "C1-C2-C3-C4 -41°; C3-C4-C5-F6 122°; C1-C2-C9-C10 -32°; C11-C12-N13-O14 -1°", "relative_energy_ev": 0.038}

**C=C(/C=C\C(F)(F)F)c1ccc([N+](=O)[O-])cc1**

{"conformer": "1", "shape": "C1-C2-C3-C4 -57°; C3-C4-C5-F6 84°; C1-C2-C9-C10 148°; C11-C12-N13-O14 -179°", "relative_energy_ev": 0.000}
{"conformer": "2", "shape": "C1-C2-C3-C4 -147°; C3-C4-C5-F6 145°; C1-C2-C9-C10 43°; C11-C12-N13-O14 179°", "relative_energy_ev": 0.029}
{"conformer": "3", "shape": "C1-C2-C3-C4 62°; C3-C4-C5-F6 158°; C1-C2-C9-C10 143°; C11-C12-N13-O14 179°", "relative_energy_ev": 0.057}

**O=C1[C@@H](CCO)CC[C@@H]1c1ccco1**

{"conformer": "1", "shape": "C2-C3-C4-C5 73°; C3-C4-C5-O6 -47°; C4-C5-O6-H20 -54°; C8-C9-C10-C11 127°", "relative_energy_ev": 0.000}
{"conformer": "2", "shape": "C2-C3-C4-C5 -70°; C3-C4-C5-O6 82°; C4-C5-O6-H20 -53°; C8-C9-C10-C11 127°; hydrogen bond O6-H···O1 1.87 Å", "relative_energy_ev": 0.010}
{"conformer": "3", "shape": "C2-C3-C4-C5 73°; C3-C4-C5-O6 -48°; C4-C5-O6-H20 -55°; C8-C9-C10-C11 -129°", "relative_energy_ev": 0.014}
{"conformer": "4", "shape": "C2-C3-C4-C5 -71°; C3-C4-C5-O6 79°; C4-C5-O6-H20 -54°; C8-C9-C10-C11 -124°; hydrogen bond O6-H···O1 1.87 Å", "relative_energy_ev": 0.025}
{"conformer": "5", "shape": "C2-C3-C4-C5 -175°; C3-C4-C5-O6 57°; C4-C5-O6-H20 66°; C8-C9-C10-C11 127°", "relative_energy_ev": 0.071}

**O=C1[C@@H](CCO)CC[C@H]1c1ccco1**

{"conformer": "1", "shape": "C2-C3-C4-C5 -50°; C3-C4-C5-O6 -47°; C4-C5-O6-H20 80°; C8-C9-C10-C11 126°; hydrogen bond O6-H···O1 2.11 Å", "relative_energy_ev": 0.000}
{"conformer": "2", "shape": "C2-C3-C4-C5 73°; C3-C4-C5-O6 -54°; C4-C5-O6-H20 -43°; C8-C9-C10-C11 90°", "relative_energy_ev": 0.010}
{"conformer": "3", "shape": "C2-C3-C4-C5 -73°; C3-C4-C5-O6 76°; C4-C5-O6-H20 -65°; C8-C9-C10-C11 117°; hydrogen bond O6-H···O1 1.94 Å", "relative_energy_ev": 0.027}
{"conformer": "4", "shape": "C2-C3-C4-C5 -161°; C3-C4-C5-O6 -62°; C4-C5-O6-H20 -177°; C8-C9-C10-C11 129°", "relative_energy_ev": 0.057}
{"conformer": "5", "shape": "C2-C3-C4-C5 -165°; C3-C4-C5-O6 -61°; C4-C5-O6-H20 -66°; C8-C9-C10-C11 130°", "relative_energy_ev": 0.066}